# Bond dissociation enthalpies (calculated, isolated molecules, 298.15 K, ±0.02 eV)

## C=C(C)CC(O)=NC

bond	radicals formed	bond dissociation enthalpy (eV)
C-N	C=C(C)CC(=[N])O + methyl radical ([CH3])	3.463
C-C	[CH2]C(=C)C + CN=[C]O	3.518
C-H	C=C(C)[CH]C(O)=NC + hydrogen atom ([H])	3.664
C-H	[CH2]N=C(O)CC(=C)C + hydrogen atom ([H])	3.870
C-H	[CH2]C(=C)CC(O)=NC + hydrogen atom ([H])	3.876
C-C	C=[C]C + [CH2]C(O)=NC	3.939
O-H	C=C(C)CC([O])=NC + hydrogen atom ([H])	4.101
C-C	C=[C]CC(O)=NC + methyl radical ([CH3])	4.333
C-O	C=C(C)C[C]=NC + hydroxyl radical ([OH])	4.564
C-H	[CH]=C(C)CC(O)=NC + hydrogen atom ([H])	4.874

## C=CCC(=NC)C(=C)C

bond	radicals formed	bond dissociation enthalpy (eV)
C-C	allyl radical ([CH2]C=C) + C=C(C)[C]=NC	3.095
C-N	C=CCC(=[N])C(=C)C + methyl radical ([CH3])	3.170
C-H	C=C[CH]C(=NC)C(=C)C + hydrogen atom ([H])	3.543
C-H	[CH2]N=C(CC=C)C(=C)C + hydrogen atom ([H])	3.598
C-H	[CH2]C(=C)C(CC=C)=NC + hydrogen atom ([H])	3.913
C-C	vinyl radical ([CH]=C) + [CH2]C(=NC)C(=C)C	3.957
C-C	C=[C]C(CC=C)=NC + methyl radical ([CH3])	4.073
C-C	C=CC[C]=NC + C=[C]C	4.247
C-H	C=[C]CC(=NC)C(=C)C + hydrogen atom ([H])	4.657
C-H	[CH]=C(C)C(CC=C)=NC + hydrogen atom ([H])	4.811
C-H	[CH]=CCC(=NC)C(=C)C + hydrogen atom ([H])	4.839

## C=CCC(C)=NC

bond	radicals formed	bond dissociation enthalpy (eV)
C-C	allyl radical ([CH2]C=C) + C[C]=NC	3.107
C-N	C=CCC(C)=[N] + methyl radical ([CH3])	3.118
C-H	C=C[CH]C(C)=NC + hydrogen atom ([H])	3.607
C-H	[CH2]N=C(C)CC=C + hydrogen atom ([H])	3.791
C-C	C=CC[C]=NC + methyl radical ([CH3])	3.823
C-C	vinyl radical ([CH]=C) + [CH2]C(C)=NC	3.885
C-H	[CH2]C(CC=C)=NC + hydrogen atom ([H])	3.974
C-H	C=[C]CC(C)=NC + hydrogen atom ([H])	4.665
C-H	[CH]=CCC(C)=NC + hydrogen atom ([H])	4.818